## Computed vibrations (gas phase, harmonic)

### COC(=O)c1cscc1N, C6H7NO2S

Frequencies (harmonic, cm-1): 67, 109, 158, 163, 200, 260, 310, 342, 385, 411, 476, 495, 560, 621, 645, 701, 741, 783, 831, 835, 887, 909, 987, 1111, 1121, 1186, 1216, 1226, 1232, 1332, 1450, 1474, 1497, 1505, 1510, 1594, 1646, 1756, 3066, 3149, 3180, 3250, 3266, 3554, 3678
Zero-point energy: 3.464 eV
Entropy at 298.15 K (vibrations below 60 cm^-1 counted as 60): 404.7 J/(mol K)
Rotational constants (GHz): 2.163, 0.814, 0.594

### COC(=O)c1cscc1NC(C)=O, C8H9NO3S

Frequencies (harmonic, cm-1): 43, 51, 85, 97, 113, 115, 161, 183, 206, 269, 303, 320, 362, 410, 483, 504, 563, 590, 654, 666, 714, 736, 765, 805, 841, 851, 893, 910, 972, 988, 1026, 1060, 1119, 1177, 1186, 1208, 1224, 1277, 1303, 1404, 1433, 1469, 1480, 1494, 1497, 1497, 1508, 1580, 1596, 1745, 1753, 3056, 3068, 3131, 3152, 3166, 3184, 3267, 3295, 3554
Zero-point energy: 4.498 eV
Entropy at 298.15 K (vibrations below 60 cm^-1 counted as 60): 481.5 J/(mol K)
Rotational constants (GHz): 0.887, 0.539, 0.337

### COC(=O)c1cscc1O, C6H6O3S

Frequencies (harmonic, cm-1): 78, 109, 156, 160, 203, 277, 318, 341, 431, 478, 509, 577, 638, 672, 711, 740, 788, 829, 840, 881, 906, 987, 1120, 1170, 1186, 1222, 1226, 1288, 1385, 1472, 1489, 1497, 1505, 1510, 1619, 1741, 3070, 3154, 3186, 3264, 3268, 3609
Zero-point energy: 3.137 eV
Entropy at 298.15 K (vibrations below 60 cm^-1 counted as 60): 397.6 J/(mol K)
Rotational constants (GHz): 2.227, 0.810, 0.596

### COC(=O)c1cscc1[N+](=O)[O-], C6H5NO4S

Frequencies (harmonic, cm-1): 30, 66, 88, 133, 146, 166, 206, 251, 300, 343, 391, 420, 461, 599, 617, 684, 723, 758, 794, 814, 843, 851, 881, 897, 992, 1077, 1155, 1185, 1192, 1224, 1304, 1383, 1447, 1471, 1489, 1497, 1506, 1573, 1602, 1789, 3070, 3154, 3188, 3257, 3269
Zero-point energy: 3.055 eV
Entropy at 298.15 K (vibrations below 60 cm^-1 counted as 60): 441.4 J/(mol K)
Rotational constants (GHz): 1.144, 0.734, 0.481

### COc1cscc1-c1ccccc1, C11H10OS

Frequencies (harmonic, cm-1): 48, 83, 103, 122, 210, 221, 272, 300, 312, 354, 412, 463, 524, 553, 572, 626, 646, 654, 708, 725, 766, 775, 805, 858, 880, 908, 935, 987, 991, 1005, 1018, 1053, 1083, 1100, 1173, 1182, 1185, 1203, 1218, 1244, 1269, 1312, 1354, 1420, 1462, 1483, 1502, 1503, 1517, 1546, 1598, 1628, 1654, 3020, 3087, 3160, 3176, 3183, 3193, 3205, 3215, 3246, 3268
Zero-point energy: 4.915 eV
Entropy at 298.15 K (vibrations below 60 cm^-1 counted as 60): 438.7 J/(mol K)
Rotational constants (GHz): 1.257, 0.485, 0.365

### COc1cscc1Br, C5H5BrOS

Frequencies (harmonic, cm-1): 104, 140, 165, 228, 259, 305, 324, 470, 519, 558, 633, 707, 731, 788, 866, 902, 1002, 1099, 1183, 1185, 1214, 1246, 1426, 1461, 1495, 1503, 1515, 1590, 3024, 3092, 3167, 3264, 3268
Zero-point energy: 2.445 eV
Entropy at 298.15 K (vibrations below 60 cm^-1 counted as 60): 379.5 J/(mol K)
Rotational constants (GHz): 1.600, 0.893, 0.575